Calculated reaction enthalpies from bond strengths (gas phase, 298.15 K, bond dissociation enthalpies in kcal/mol, ±0.6 kcal/mol)

N#Cc1ccc(N2C=CNC=C2)cc1 + ClCl -> N#Cc1ccc(N2C=CNC=C2)cc1Cl + Cl; broken C-H in N#Cc1ccc(N2C=CNC=C2)cc1 113.9, Cl-Cl in ClCl 57.8; formed C-Cl in N#Cc1ccc(N2C=CNC=C2)cc1Cl 96.6, H-Cl in Cl 103.0; ΔH 171.7 - 199.6 = -27.9 kcal/mol